## Binding of pairs of molecules (computed, gas phase, best geometry found, against the relaxed molecules far apart, machine-learned potential, ±0.004 eV)

pair: energy gained on contact (eV)
CN(C)C#[N+][O-] with C=C: 0.138